**Isomers of C11H11NO, calculated (gas phase, 298.15 K, ±0.6 kcal/mol)**

isomer	relative enthalpy (kcal/mol)
CC(=O)Cc1ccc(CC#N)cc1	0.0
CC(C)c1cc(C#N)cc(C=O)c1	1.5
Nc1cocc1Cc1ccccc1	12.0
NCc1cocc1-c1ccccc1	12.7
C#Cc1cc(CC)cc(C(N)=O)c1	16.9
C#Cc1cc(CN)ccc1C(C)=O	37.4